Relaxed molecules: calculated positions (pm); atoms in the order of the SMILES, hydrogens last

atom  x (pm)  y (pm)  z (pm)
O1    -147.9  59.0    -236.9
C2    -80.7   -30.1   -187.3
C3    -140.3  -127.6  -89.7
B4    -240.6  -61.1   13.9
O5    -258.2  -123.6  133.4
O6    -309.4  52.1    -14.8
C7    66.4    -39.6   -221.0
C8    143.7   67.2    -143.5
O9    279.9   48.4    -178.1
C10   119.4   55.9    5.2
C11   184.7   -41.4   80.8
C12   156.4   -56.8   215.9
C13   61.5    25.6    275.2
Cl14  25.0    6.0     443.1
C15   -4.2    123.5   202.1
C16   25.7    138.4   67.1
H17   -199.4  -198.2  -149.3
H18   -63.5   -186.0  -39.4
H19   -322.8  -78.1   188.0
H20   -284.9  83.4    -103.1
H21   79.7    -21.5   -327.5
H22   106.7   -137.4  -195.1
H23   108.4   165.1   -177.2
H24   332.1   112.8   -129.7
H25   258.2   -105.1  33.4
H26   206.6   -132.1  274.9
H27   -77.5   186.6   249.9
H28   -25.6   214.3   9.4

Bonds of each atom but hydrogen, with their lengths:
O1: C2 122.1
C2: O1 122.1, C3 150.3, C7 151.2
C3: C2 150.3, B4 158.8, H17 109.7, H18 108.8
B4: C3 158.8, O5 136.0, O6 135.5
O5: B4 136.0, H19 96.0
O6: B4 135.5, H20 96.8
C7: C2 151.2, C8 152.9, H21 108.8, H22 108.9
C8: C7 152.9, O9 141.8, C10 151.1, H23 109.4
O9: C8 141.8, H24 96.0
C10: C8 151.1, C11 139.5, C16 139.3
C11: C10 139.5, C12 138.9, H25 108.2
C12: C11 138.9, C13 139.0, H26 108.0
C13: C12 139.0, Cl14 172.9, C15 138.7
Cl14: C13 172.9
C15: C13 138.7, C16 139.1, H27 107.9
C16: C10 139.3, C15 139.1, H28 108.3

Double bond: O1=C2
Aromatic bonds: C10:C11, C10:C16, C11:C12, C12:C13, C13:C15, C15:C16

SMILES: O=C(CB(O)O)C[C@H](O)c1ccc(Cl)cc1


atom  x (pm)  y (pm)  z (pm)
N1    -204.2  -36.6   148.4
C2    -67.2   -70.3   186.1
C3    14.4    -102.5  62.3
C4    35.3    16.2    -27.9
O5    -4.0    129.1   5.7
C6    103.4   -5.5    -153.6
C7    123.8   100.8   -235.3
O8    86.3    223.3   -209.2
Br9   211.0   82.0    -400.3
H10   -263.5  -34.7   230.2
H11   -205.6  56.5    109.0
H12   -16.9   8.6     242.7
H13   -70.3   -159.1  249.2
H14   -34.7   -180.8  4.3
H15   113.4   -140.2  89.6
H16   136.9   -103.8  -182.1
H17   42.0    216.9   -119.0

Bonds of each atom but hydrogen, with their lengths:
N1: C2 146.0, H10 101.1, H11 101.1
C2: N1 146.0, C3 151.7, H12 109.4, H13 109.0
C3: C2 151.7, C4 150.5, H14 109.1, H15 109.4
C4: C3 150.5, O5 124.2, C6 144.6
O5: C4 124.2
C6: C4 144.6, C7 135.6, H16 107.7
C7: C6 135.6, O8 130.7, Br9 187.6
O8: C7 130.7, H17 100.7
Br9: C7 187.6

Double bonds: C4=O5, C6=C7

SMILES: NCCC(=O)/C=C(\O)Br